Calculated conformers (isolated molecules, atoms numbered as in the SMILES, hydrogens last, ±0.1 kcal/mol)

C=C(C)C#CCC#CC

conformer,shape,relative energy (kcal/mol)
1,differs in other angles,0.00
2,differs in other angles,0.05

19
C=C(C)C#CCC#CC conformer 1, 0.00 kcal/mol
C -2.1537 -1.1001 -2.8714
C -1.0041 -0.7741 -2.2659
C 0.3410 -1.1745 -2.8023
C -1.0005 -0.0110 -1.0532
C -0.9357 0.6289 -0.0306
C -0.8941 1.4137 1.2062
C 0.2476 1.0791 2.0632
C 1.1785 0.8124 2.7801
C 2.3023 0.4854 3.6526
H -3.1064 -0.7989 -2.4627
H -2.1482 -1.6737 -3.7871
H 0.2323 -1.7566 -3.7146
H 0.8829 -1.7671 -2.0660
H 0.9439 -0.2921 -3.0149
H -1.8203 1.2563 1.7611
H -0.8590 2.4754 0.9551
H 3.2174 0.9556 3.2979
H 2.1131 0.8318 4.6668
H 2.4631 -0.5905 3.6857

19
C=C(C)C#CCC#CC conformer 2, 0.05 kcal/mol
C -2.5909 0.7936 1.3837
C -1.3760 1.3041 1.6237
C -1.1280 2.3657 2.6573
C -0.2328 0.8508 0.8887
C 0.7542 0.4957 0.2895
C 1.9357 0.0476 -0.4527
C 1.6307 -1.0159 -1.4146
C 1.3733 -1.8891 -2.2039
C 1.0475 -2.9470 -3.1553
H -2.7380 0.0307 0.6342
H -3.4511 1.1392 1.9390
H -2.0559 2.6466 3.1500
H -0.6913 3.2512 2.1962
H -0.4225 2.0100 3.4076
H 2.6908 -0.3046 0.2521
H 2.3739 0.8983 -0.9775
H 1.7087 -2.9082 -4.0186
H 1.1488 -3.9265 -2.6923
H 0.0229 -2.8422 -3.5072

CC(=O)n1ncnc1C#C[C@]12CCCC[C@H]1[C@H]1CCSC[C@@H]12

conformer,shape,relative energy (kcal/mol)
1,C1-C2-N4-N5 -2°,0.00
2,C1-C2-N4-N5 0°,1.36
3,C1-C2-N4-N5 -3°,2.16
4,C1-C2-N4-N5 1°,3.11
5,C1-C2-N4-N5 179°,4.60

CC(=O)n1ncnc1C#C[C@]12CCCC[C@H]1[C@@H]1CCSC[C@@H]12

conformer,shape,relative energy (kcal/mol)
1,C1-C2-N4-N5 0°,0.00
2,C1-C2-N4-N5 -1°,0.36
3,C1-C2-N4-N5 -1°,0.39
4,C1-C2-N4-N5 -1°,1.31
5,C1-C2-N4-N5 0°,1.37

O/N=C/n1cc(C(F)F)nn1

conformer,shape,relative energy (kcal/mol)
1,H12-O1-N2-C3 180°; N2-C3-N4-C5 0°; C5-C6-C7-F8 -59°,0.00
2,H12-O1-N2-C3 -180°; N2-C3-N4-C5 -180°; C5-C6-C7-F8 -59°,4.48

15
O/N=C/n1cc(C(F)F)nn1 conformer 1, 0.00 kcal/mol
O -2.5443 -2.6028 -1.5876
N -1.8961 -1.6202 -0.8472
C -0.7031 -1.4821 -1.2565
N 0.1128 -0.5354 -0.6311
C -0.1548 0.3091 0.3905
C 1.0245 0.9808 0.5660
C 1.3879 2.0435 1.5362
F 0.5783 3.1248 1.3882
F 1.2157 1.6058 2.8111
N 1.9374 0.5248 -0.3371
N 1.3876 -0.3939 -1.0639
H -3.4184 -2.6245 -1.1916
H -0.2364 -2.0358 -2.0598
H -1.1121 0.3481 0.8738
H 2.4209 2.3577 1.4089

15
O/N=C/n1cc(C(F)F)nn1 conformer 2, 4.48 kcal/mol
O -2.6438 -2.0185 2.4225
N -1.7875 -1.9416 1.3277
C -1.2781 -0.7812 1.2743
N -0.3769 -0.4493 0.2536
C 0.2363 0.7484 0.0980
C 1.0025 0.5813 -1.0215
C 1.9104 1.5294 -1.7118
F 1.2323 2.6409 -2.1030
F 2.8883 1.9549 -0.8687
N 0.8247 -0.6856 -1.4878
N -0.0090 -1.3145 -0.7207
H -2.9643 -2.9220 2.3712
H -1.4910 0.0091 1.9835
H 0.0840 1.5748 0.7668
H 2.3721 1.0738 -2.5842

O/N=C\n1cc(C(F)F)nn1

conformer,shape,relative energy (kcal/mol)
1,H12-O1-N2-C3 180°; N2-C3-N4-C5 1°; C5-C6-C7-F8 33°,0.00
2,H12-O1-N2-C3 -180°; N2-C3-N4-C5 -1°; C5-C6-C7-F8 25°,0.02
3,H12-O1-N2-C3 0°; N2-C3-N4-C5 180°; C5-C6-C7-F8 -58°; hydrogen bond O1-H···N11 1.80 Å,3.49
4,H12-O1-N2-C3 -180°; N2-C3-N4-C5 -179°; C5-C6-C7-F8 -60°,6.19

15
O/N=C\n1cc(C(F)F)nn1 conformer 1, 0.00 kcal/mol
O -0.0988 -1.8206 -2.1474
N 0.7947 -2.5726 -1.3877
C 1.0795 -2.0268 -0.2749
N 0.6242 -0.8138 0.2507
C -0.2310 0.1431 -0.1975
C -0.2326 1.0715 0.8044
C -0.9534 2.3656 0.8981
F -2.1493 2.2764 0.2611
F -0.2532 3.3513 0.2775
N 0.5966 0.6570 1.8045
N 1.1163 -0.4756 1.4778
H -0.1987 -2.3574 -2.9371
H 1.7658 -2.5417 0.3773
H -0.7398 0.0771 -1.1366
H -1.1202 2.6664 1.9298

15
O/N=C\n1cc(C(F)F)nn1 conformer 2, 0.02 kcal/mol
O -0.7688 2.5044 -1.0354
N -1.7034 2.5051 -0.0019
C -1.6389 1.4626 0.7238
N -0.7789 0.3661 0.6115
C 0.2104 0.0320 -0.2595
C 0.6595 -1.1704 0.2062
C 1.7189 -2.0591 -0.3347
F 2.6069 -1.3257 -1.0533
F 1.1871 -2.9764 -1.1833
N -0.0480 -1.5167 1.3195
N -0.9167 -0.5983 1.5674
H -0.9472 3.3398 -1.4734
H -2.3260 1.3808 1.5500
H 0.4942 0.6500 -1.0855
H 2.2509 -2.5941 0.4486

15
O/N=C\n1cc(C(F)F)nn1 conformer 3, 3.49 kcal/mol
O 0.9554 -0.0188 3.4124
N 0.7717 -1.2769 2.9247
C 0.4205 -1.4439 1.7108
N 0.1789 -0.4583 0.7281
C -0.1855 -0.6566 -0.5590
C -0.2800 0.6088 -1.0759
C -0.6379 1.0547 -2.4466
F 0.2189 0.5203 -3.3541
F -1.8783 0.6138 -2.7784
N 0.0234 1.5087 -0.1060
N 0.3008 0.8656 0.9837
H 0.7782 0.6338 2.7056
H 0.2862 -2.4566 1.3663
H -0.3391 -1.6329 -0.9789
H -0.6132 2.1383 -2.5326

15
O/N=C\n1cc(C(F)F)nn1 conformer 4, 6.19 kcal/mol
O 2.0507 2.5215 1.0446
N 0.7699 2.6885 1.5263
C -0.0504 1.7828 1.1748
N 0.1404 0.6407 0.3785
C -0.8467 -0.2427 0.0743
C -0.2288 -1.1804 -0.6993
C -0.7656 -2.4035 -1.3447
F -1.2658 -3.2572 -0.4126
F -1.7974 -2.0936 -2.1734
N 1.0844 -0.8395 -0.8341
N 1.3177 0.2557 -0.1884
H 2.5064 3.2836 1.4119
H -1.0604 1.8919 1.5373
H -1.8569 -0.1291 0.4208
H 0.0025 -2.9187 -1.9161

Cc1ccc(/C=C/C(=O)Cc2cccs2)cc1

conformer,shape,relative energy (kcal/mol)
1,C4-C5-C6-C7 6°; C6-C7-C8-O9 1°; C7-C8-C10-C11 -57°; C8-C10-C11-C12 -64°,0.00
2,C4-C5-C6-C7 0°; C6-C7-C8-O9 2°; C7-C8-C10-C11 -58°; C8-C10-C11-C12 -61°,0.02
3,C4-C5-C6-C7 -180°; C6-C7-C8-O9 -1°; C7-C8-C10-C11 58°; C8-C10-C11-C12 -117°,0.02
4,C4-C5-C6-C7 -171°; C6-C7-C8-O9 -177°; C7-C8-C10-C11 -75°; C8-C10-C11-C12 -44°,0.03
5,C4-C5-C6-C7 -171°; C6-C7-C8-O9 -176°; C7-C8-C10-C11 -73°; C8-C10-C11-C12 -41°,0.10